**Computed bond lengths and angles (isolated molecules, atoms numbered as in the SMILES, hydrogens last)**

C[Si@@](CC#CC1C[C@H]2COC[C@@H]2C1)(CCO)c1ccnnc1:

bond	length (Å)
C1-Si2	1.864
Si2-C3	1.885
C3-C4	1.458
C4#C5	1.210
C5-C6	1.461
C6-C7	1.571
C7-C8	1.514
C8-C9	1.507
C9-O10	1.446
O10-C11	1.439
C11-C12	1.510
C12-C13	1.518
Si2-C14	1.876
C14-C15	1.518
C15-O16	1.427
Si2-C17	1.884
C17:C18	1.387
C18:C19	1.392
C19:N20	1.332
N20:N21	1.332
N21:C22	1.333
C13-C6	1.572
C22:C17	1.401
C12-C8	1.519
C1-H23	1.091
C1-H24	1.090
C1-H25	1.091
C3-H26	1.093
C3-H27	1.090
C6-H28	1.090
C7-H29	1.088
C7-H30	1.092
C8-H31	1.097
C9-H32	1.087
C9-H33	1.094
C11-H34	1.088
C11-H35	1.095
C12-H36	1.096
C13-H37	1.091
C13-H38	1.088
C14-H39	1.093
C14-H40	1.094
C15-H41	1.094
C15-H42	1.092
O16-H43	0.959
C18-H44	1.083
C19-H45	1.081
C22-H46	1.083

angle	value (degrees)
C1-Si2-C3	111.2
C1-Si2-C14	111.6
C1-Si2-C17	109.5
C3-Si2-C14	110.5
C3-Si2-C17	105.4
C14-Si2-C17	108.4
Si2-C3-C4	108.1
C3-C4-C5	172.9
C4-C5-C6	176.2
C5-C6-C7	110.9
C5-C6-C13	111.8
C7-C6-C13	106.0
C6-C7-C8	101.9
C7-C8-C9	127.5

FC(F)(F)Oc1c[nH]nc1CCCSc1nnno1:

bond	length (Å)
F1-C2	1.331
C2-F3	1.333
C2-F4	1.317
C2-O5	1.352
O5-C6	1.384
C6:C7	1.374
C7:N8	1.348
N8:N9	1.346
N9:C10	1.332
C10-C11	1.490
C11-C12	1.531
C12-C13	1.521
C13-S14	1.816
S14-C15	1.722
C15:N16	1.306
N16:N17	1.376
N17:N18	1.243
N18:O19	1.441
C10:C6	1.407
O19:C15	1.324
C7-H20	1.074
N8-H21	1.002
C11-H22	1.090
C11-H23	1.089
C12-H24	1.089
C12-H25	1.093
C13-H26	1.089
C13-H27	1.087

angle	value (degrees)
F1-C2-F3	107.2
F1-C2-F4	108.8
F1-C2-O5	112.3
F3-C2-F4	108.6
F3-C2-O5	112.1
F4-C2-O5	107.7
C2-O5-C6	115.1
O5-C6-C7	127.3
O5-C6-C10	125.7
C7-C6-C10	106.9
C6-C7-N8	104.7
C7-N8-N9	113.6
N8-N9-C10	105.2
N9-C10-C11	121.9

CN[C@@](N)(OC(C)C)c1nncc(S(N)(=O)=O)n1:

bond	length (Å)
C1-N2	1.459
N2-C3	1.449
C3-N4	1.429
C3-O5	1.412
O5-C6	1.438
C6-C7	1.515
C6-C8	1.515
C3-C9	1.533
C9:N10	1.329
N10:N11	1.332
N11:C12	1.327
C12:C13	1.394
C13-S14	1.785
S14-N15	1.620
S14=O16	1.422
S14=O17	1.425
C13:N18	1.313
N18:C9	1.340
C1-H19	1.096
C1-H20	1.088
C1-H21	1.087
N2-H22	1.012
N4-H23	1.009
N4-H24	1.006
C6-H25	1.090
C7-H26	1.090
C7-H27	1.090
C7-H28	1.089
C8-H29	1.090
C8-H30	1.090
C8-H31	1.087
C12-H32	1.079
N15-H33	1.007
N15-H34	1.007

angle	value (degrees)
C1-N2-C3	115.7
N2-C3-N4	110.2
N2-C3-O5	107.6
N2-C3-C9	112.5
N4-C3-O5	113.3
N4-C3-C9	111.8
O5-C3-C9	101.1
C3-O5-C6	115.5
O5-C6-C7	107.3
O5-C6-C8	108.7
C7-C6-C8	112.4
C3-C9-N10	118.5
C3-C9-N18	116.0
N10-C9-N18	125.5

OCCCOCO:

bond	length (Å)
O1-C2	1.416
C2-C3	1.521
C3-C4	1.513
C4-O5	1.431
O5-C6	1.388
C6-O7	1.415
O1-H8	0.963
C2-H9	1.089
C2-H10	1.093
C3-H11	1.092
C3-H12	1.092
C4-H13	1.092
C4-H14	1.091
C6-H15	1.088
C6-H16	1.090
O7-H17	0.961

angle	value (degrees)
O1-C2-C3	112.7
C2-C3-C4	112.9
C3-C4-O5	110.4
C4-O5-C6	113.9
O5-C6-O7	112.8

FC(F)(F)n1nc2c(n1)OCC2:

bond	length (Å)
F1-C2	1.318
C2-F3	1.332
C2-F4	1.318
C2-N5	1.428
N5:N6	1.357
N6:C7	1.311
C7:C8	1.398
C8:N9	1.306
C8-O10	1.337
O10-C11	1.466
C11-C12	1.558
N9:N5	1.369
C12-C7	1.489
C11-H13	1.088
C11-H14	1.084
C12-H15	1.089
C12-H16	1.086

angle	value (degrees)
F1-C2-F3	108.2
F1-C2-F4	109.8
F1-C2-N5	109.4
F3-C2-F4	108.1
F3-C2-N5	111.9
F4-C2-N5	109.4
C2-N5-N6	119.2
C2-N5-N9	118.4
N6-N5-N9	116.3
N5-N6-C7	102.0
N6-C7-C8	109.3
N6-C7-C12	141.7
C8-C7-C12	109.0
C7-C8-N9	111.8